## Calculated geometry and vibrations (gas phase, Å, at the energy minimum)

### c1nnc(/N=N/[C@@]23CCNC[C@@H]2[C@@H]2CCCC[C@H]2N3)o1, C13H20N6O

40
c1nnc(/N=N/[C@@]23CCNC[C@@H]2[C@@H]2CCCC[C@H]2N3)o1
C 2.30 -3.02 3.97
N 3.27 -2.18 4.14
N 3.21 -1.32 3.04
C 2.22 -1.73 2.32
N 1.82 -1.13 1.13
N 0.82 -1.65 0.61
C 0.42 -1.02 -0.68
C 0.71 -2.09 -1.73
C -0.06 -1.81 -3.01
N -1.48 -1.73 -2.70
C -1.76 -0.55 -1.90
C -1.07 -0.67 -0.54
C -0.95 0.66 0.21
C -2.11 1.62 0.38
C -1.60 2.82 1.18
C -0.35 3.46 0.57
C 0.78 2.45 0.30
C 0.19 1.34 -0.54
N 1.07 0.25 -0.97
O 1.59 -2.81 2.84
H 2.02 -3.84 4.60
H 1.78 -2.12 -1.91
H 0.40 -3.06 -1.34
H 0.11 -2.62 -3.72
H 0.32 -0.88 -3.46
H -2.01 -1.69 -3.55
H -1.42 0.37 -2.40
H -2.83 -0.47 -1.74
H -1.57 -1.45 0.04
H -0.58 0.42 1.21
H -2.95 1.15 0.89
H -2.47 1.95 -0.60
H -1.36 2.48 2.19
H -2.38 3.58 1.28
H 0.01 4.26 1.22
H -0.62 3.94 -0.38
H 1.16 2.04 1.24
H 1.61 2.94 -0.21
H -0.22 1.81 -1.44
H 1.98 0.29 -0.53

Harmonic vibrations (cm^-1): 26, 35, 61, 97, 109, 123, 167, 171, 201, 255, 282, 292, 309, 339, 353, 378, 389, 407, 455, 470, 475, 505, 535, 565, 610, 644, 657, 685, 711, 734, 790, 804, 820, 845, 864, 865, 877, 896, 913, 926, 941, 954, 964, 967, 980, 996, 1024, 1031, 1055, 1074, 1076, 1095, 1109, 1128, 1144, 1148, 1155, 1168, 1178, 1183, 1205, 1215, 1244, 1256, 1261, 1274, 1290, 1303, 1308, 1326, 1340, 1348, 1355, 1364, 1370, 1373, 1378, 1382, 1395, 1406, 1420, 1433, 1464, 1480, 1486, 1492, 1494, 1499, 1503, 1509, 1513, 1548, 1568, 1583, 2964, 2972, 2981, 2995, 3021, 3025, 3026, 3028, 3046, 3073, 3074, 3077, 3079, 3086, 3087, 3091, 3103, 3296, 3532, 3536
Zero-point energy: 215.1 kcal/mol
Entropy at 298.15 K (vibrations below 60 cm^-1 counted as 60): 536.4 J/(mol K)
Rotational constants (GHz): 0.464, 0.252, 0.189

### c1nnc(/N=N/[C@@]23CCNC[C@H]2[C@@H]2CCCC[C@@H]2N3)o1, C13H20N6O

40
c1nnc(/N=N/[C@@]23CCNC[C@H]2[C@@H]2CCCC[C@@H]2N3)o1
C -5.22 -0.23 -0.69
N -5.54 0.42 0.37
N -4.37 0.47 1.14
C -3.47 -0.15 0.46
N -2.15 -0.32 0.88
N -1.45 -0.96 0.06
C -0.05 -1.15 0.54
C 0.11 -2.65 0.72
C -0.05 -3.36 -0.64
N 0.77 -2.83 -1.72
C 0.64 -1.38 -1.88
C 0.88 -0.66 -0.57
C 0.73 0.85 -0.44
C 1.88 1.68 -1.02
C 1.85 3.08 -0.43
C 2.09 3.06 1.10
C 1.82 1.67 1.70
C 0.58 1.05 1.10
N 0.34 -0.32 1.64
O -3.93 -0.64 -0.72
H -5.85 -0.48 -1.52
H 1.11 -2.82 1.12
H -0.61 -3.04 1.44
H -1.09 -3.29 -0.96
H 0.18 -4.42 -0.53
H 1.75 -3.04 -1.53
H -0.37 -1.17 -2.25
H 1.35 -1.05 -2.64
H 1.89 -0.92 -0.23
H -0.19 1.16 -0.93
H 2.84 1.20 -0.79
H 1.80 1.72 -2.11
H 2.58 3.73 -0.92
H 0.87 3.52 -0.64
H 1.45 3.80 1.58
H 3.12 3.34 1.32
H 1.72 1.74 2.78
H 2.66 1.00 1.51
H -0.28 1.69 1.30
H -0.36 -0.30 2.37

Harmonic vibrations (cm^-1): 30, 38, 49, 75, 109, 114, 152, 177, 197, 210, 260, 275, 304, 330, 366, 373, 389, 411, 435, 489, 511, 532, 558, 572, 602, 637, 652, 657, 735, 753, 770, 785, 794, 833, 854, 864, 872, 907, 912, 920, 924, 962, 963, 972, 979, 992, 1004, 1024, 1040, 1059, 1082, 1101, 1123, 1129, 1137, 1142, 1151, 1155, 1172, 1185, 1206, 1218, 1235, 1254, 1259, 1264, 1280, 1291, 1326, 1335, 1338, 1348, 1353, 1357, 1364, 1371, 1373, 1382, 1391, 1393, 1404, 1417, 1455, 1483, 1490, 1491, 1496, 1498, 1504, 1509, 1519, 1546, 1566, 1583, 3002, 3009, 3022, 3026, 3031, 3035, 3042, 3047, 3050, 3057, 3074, 3078, 3087, 3089, 3098, 3098, 3108, 3296, 3506, 3540
Zero-point energy: 215.0 kcal/mol
Entropy at 298.15 K (vibrations below 60 cm^-1 counted as 60): 541.9 J/(mol K)
Rotational constants (GHz): 0.459, 0.255, 0.197

### c1nnc(/N=N/[C@@]23CCNC[C@H]2[C@H]2CCCC[C@H]2N3)o1, C13H20N6O

40
c1nnc(/N=N/[C@@]23CCNC[C@H]2[C@H]2CCCC[C@H]2N3)o1
C 1.29 2.97 -3.47
N 0.18 3.03 -4.11
N -0.60 1.97 -3.62
C 0.14 1.39 -2.73
N -0.27 0.28 -1.99
N 0.58 -0.11 -1.17
C 0.13 -1.33 -0.42
C 0.87 -2.47 -1.11
C 2.39 -2.29 -0.93
N 2.83 -2.07 0.45
C 2.09 -1.00 1.13
C 0.59 -1.24 1.03
C -0.44 -0.31 1.68
C -0.13 1.18 1.60
C -1.28 2.01 2.18
C -2.66 1.44 1.79
C -2.56 0.56 0.55
C -1.73 -0.68 0.89
N -1.29 -1.47 -0.28
O 1.35 1.96 -2.57
H 2.14 3.62 -3.57
H 0.54 -3.40 -0.64
H 0.61 -2.52 -2.17
H 2.73 -1.44 -1.52
H 2.91 -3.17 -1.31
H 2.70 -2.93 0.97
H 2.37 -0.05 0.66
H 2.41 -0.97 2.17
H 0.41 -2.24 1.43
H -0.57 -0.58 2.73
H 0.05 1.47 0.57
H 0.80 1.39 2.14
H -1.19 3.03 1.83
H -1.19 2.04 3.27
H -3.05 0.83 2.61
H -3.37 2.25 1.64
H -3.55 0.26 0.19
H -2.09 1.12 -0.27
H -2.36 -1.32 1.52
H -1.78 -1.21 -1.13

Harmonic vibrations (cm^-1): 29, 40, 60, 80, 116, 121, 155, 170, 190, 204, 262, 274, 311, 350, 354, 372, 396, 417, 448, 466, 512, 515, 555, 570, 600, 652, 657, 719, 733, 742, 764, 786, 795, 808, 845, 864, 869, 895, 910, 914, 919, 954, 963, 971, 978, 991, 994, 1023, 1038, 1057, 1080, 1104, 1113, 1129, 1134, 1142, 1144, 1168, 1174, 1194, 1206, 1218, 1227, 1255, 1260, 1272, 1276, 1305, 1320, 1328, 1336, 1348, 1353, 1358, 1362, 1375, 1376, 1379, 1389, 1394, 1409, 1412, 1463, 1483, 1490, 1492, 1498, 1499, 1504, 1510, 1519, 1546, 1563, 1582, 3009, 3015, 3028, 3036, 3039, 3042, 3043, 3051, 3054, 3055, 3073, 3086, 3090, 3090, 3100, 3104, 3105, 3295, 3505, 3541
Zero-point energy: 215.1 kcal/mol
Entropy at 298.15 K (vibrations below 60 cm^-1 counted as 60): 539.5 J/(mol K)
Rotational constants (GHz): 0.422, 0.314, 0.226